**Computed vibrations (isolated molecules, harmonic)**

C=C(C)CN(C)C(=O)CB(O)O, C7H14BNO3:

Harmonic vibrations (cm^-1): 28, 42, 56, 74, 85, 106, 161, 172, 191, 275, 283, 306, 367, 401, 419, 432, 455, 494, 576, 595, 628, 647, 724, 816, 837, 841, 855, 915, 922, 949, 984, 1018, 1035, 1056, 1073, 1131, 1149, 1154, 1181, 1210, 1271, 1318, 1332, 1380, 1414, 1418, 1426, 1448, 1457, 1460, 1475, 1487, 1497, 1498, 1513, 1540, 1676, 1707, 3030, 3030, 3037, 3050, 3086, 3099, 3105, 3126, 3132, 3140, 3164, 3229, 3538, 3855
Zero-point energy: 5.925 eV
Entropy at 298.15 K (vibrations below 60 cm^-1 counted as 60): 493.5 J/(mol K)
Rotational constants (GHz): 2.146, 0.430, 0.390

C=C(C)CN(C)C(=O)CN(C)C, C9H18N2O:

Harmonic vibrations (cm^-1): 45, 55, 60, 70, 97, 103, 133, 176, 199, 254, 263, 285, 325, 341, 378, 385, 400, 433, 436, 476, 496, 637, 709, 733, 804, 852, 884, 922, 971, 977, 1002, 1017, 1040, 1067, 1071, 1078, 1123, 1146, 1159, 1188, 1210, 1270, 1276, 1304, 1306, 1322, 1387, 1403, 1414, 1437, 1446, 1446, 1470, 1478, 1489, 1492, 1494, 1498, 1503, 1507, 1510, 1513, 1519, 1538, 1710, 1720, 2949, 2958, 2986, 3024, 3028, 3033, 3073, 3074, 3081, 3086, 3086, 3092, 3121, 3131, 3134, 3144, 3172, 3233
Zero-point energy: 7.244 eV
Entropy at 298.15 K (vibrations below 60 cm^-1 counted as 60): 504.5 J/(mol K)
Rotational constants (GHz): 1.146, 0.684, 0.512

C=C(C)CN(C)C(=O)COc1ccccc1, C13H17NO2:

Harmonic vibrations (cm^-1): 24, 42, 51, 64, 82, 102, 132, 158, 184, 204, 239, 289, 295, 300, 370, 402, 418, 424, 443, 484, 518, 555, 565, 598, 622, 703, 704, 722, 768, 792, 800, 837, 842, 910, 919, 956, 982, 983, 999, 1015, 1020, 1037, 1046, 1055, 1074, 1090, 1108, 1151, 1165, 1171, 1201, 1235, 1261, 1290, 1307, 1322, 1331, 1364, 1372, 1386, 1417, 1451, 1459, 1480, 1484, 1489, 1492, 1495, 1500, 1511, 1533, 1540, 1638, 1651, 1706, 1714, 3030, 3036, 3040, 3068, 3091, 3097, 3119, 3123, 3129, 3141, 3174, 3184, 3191, 3202, 3210, 3215, 3230
Zero-point energy: 7.583 eV
Entropy at 298.15 K (vibrations below 60 cm^-1 counted as 60): 531.6 J/(mol K)
Rotational constants (GHz): 0.729, 0.427, 0.351

C=C(C)CN(C)C(=O)Cc1ccc(C#N)cc1, C14H16N2O:

Harmonic vibrations (cm^-1): 26, 29, 41, 60, 68, 84, 96, 128, 140, 157, 182, 242, 267, 290, 312, 383, 403, 409, 413, 420, 458, 468, 548, 552, 567, 600, 656, 674, 708, 722, 775, 811, 836, 838, 862, 879, 922, 949, 960, 978, 988, 1003, 1026, 1042, 1057, 1075, 1124, 1139, 1149, 1190, 1200, 1216, 1227, 1251, 1297, 1316, 1320, 1331, 1354, 1378, 1417, 1440, 1447, 1455, 1475, 1484, 1487, 1494, 1500, 1518, 1532, 1546, 1610, 1659, 1706, 1712, 2280, 3027, 3031, 3048, 3070, 3092, 3108, 3122, 3123, 3131, 3140, 3144, 3178, 3188, 3208, 3209, 3230
Zero-point energy: 7.403 eV
Entropy at 298.15 K (vibrations below 60 cm^-1 counted as 60): 560.5 J/(mol K)
Rotational constants (GHz): 0.786, 0.258, 0.231

C=C(C)CN(C)C(=O)Cc1ccccc1, C13H17NO:

Harmonic vibrations (cm^-1): 48, 51, 59, 76, 94, 102, 123, 166, 198, 217, 269, 287, 333, 379, 396, 411, 431, 459, 473, 518, 530, 619, 637, 698, 710, 736, 765, 810, 835, 852, 866, 923, 931, 952, 961, 988, 993, 1009, 1015, 1021, 1051, 1053, 1072, 1098, 1128, 1153, 1173, 1197, 1202, 1224, 1271, 1296, 1309, 1320, 1340, 1366, 1371, 1416, 1439, 1451, 1468, 1483, 1487, 1490, 1495, 1497, 1504, 1532, 1533, 1631, 1652, 1705, 1710, 3028, 3032, 3034, 3067, 3093, 3099, 3118, 3129, 3135, 3141, 3164, 3170, 3177, 3187, 3195, 3207, 3230
Zero-point energy: 7.456 eV
Entropy at 298.15 K (vibrations below 60 cm^-1 counted as 60): 515.4 J/(mol K)
Rotational constants (GHz): 0.835, 0.492, 0.379

C=CCC(=O)N(C)CC, C7H13NO:

Harmonic vibrations (cm^-1): 45, 63, 82, 93, 116, 164, 226, 236, 321, 387, 393, 418, 492, 576, 630, 707, 788, 810, 912, 935, 945, 962, 1027, 1042, 1098, 1112, 1118, 1155, 1187, 1249, 1279, 1301, 1322, 1357, 1393, 1415, 1453, 1458, 1477, 1484, 1496, 1500, 1512, 1515, 1541, 1688, 1713, 3025, 3041, 3054, 3064, 3085, 3110, 3116, 3128, 3139, 3140, 3162, 3180, 3235
Zero-point energy: 5.249 eV
Entropy at 298.15 K (vibrations below 60 cm^-1 counted as 60): 431.5 J/(mol K)
Rotational constants (GHz): 2.530, 1.036, 0.906